# Calculated conformers (gas phase, atoms numbered as in the SMILES, hydrogens last, machine-learned potential, ±0.1 kcal/mol)

## CC[C@H]1CCC[C@H](CC[C@H](C)[C@H]2CNCC[C@H]3CCCO[C@H]32)C1

conformer	shape	ΔE (kcal/mol)
1	C1-C2-C3-C4 176°; C6-C7-C8-C9 -65°; C7-C8-C9-C10 -177°; C8-C9-C10-C11 -60°; C9-C10-C12-C13 83°; C2 on C3 axial; C8 on C7 equatorial; C16 on C17 axial; C12 on C22 equatorial	0.00
2	C1-C2-C3-C4 61°; C6-C7-C8-C9 66°; C7-C8-C9-C10 173°; C8-C9-C10-C11 -177°; C9-C10-C12-C13 -77°; C2 on C3 axial; C8 on C7 equatorial; C16 on C17 axial; C12 on C22 equatorial	0.38
3	C1-C2-C3-C4 177°; C6-C7-C8-C9 96°; C7-C8-C9-C10 -64°; C8-C9-C10-C11 -63°; C9-C10-C12-C13 -54°; C2 on C3 axial; C8 on C7 equatorial; C16 on C17 axial; C12 on C22 equatorial	1.15
4	C1-C2-C3-C4 -54°; C6-C7-C8-C9 69°; C7-C8-C9-C10 177°; C8-C9-C10-C11 64°; C9-C10-C12-C13 -176°	3.43
5	C1-C2-C3-C4 -54°; C6-C7-C8-C9 -54°; C7-C8-C9-C10 -153°; C8-C9-C10-C11 -62°; C9-C10-C12-C13 -173°	4.05

## CC[C@H]1CCC[C@H](CC[C@H](C)[C@@H]2CNCC[C@@H]3CCCO[C@@H]32)C1

conformer	shape	ΔE (kcal/mol)
1	C1-C2-C3-C4 172°; C6-C7-C8-C9 63°; C7-C8-C9-C10 55°; C8-C9-C10-C11 178°; C9-C10-C12-C13 -174°; C2 on C3 equatorial; C8 on C7 axial; C16 on C17 axial; C12 on C22 equatorial	0.00
2	C1-C2-C3-C4 62°; C6-C7-C8-C9 177°; C7-C8-C9-C10 -68°; C8-C9-C10-C11 78°; C9-C10-C12-C13 -54°; C2 on C3 equatorial; C8 on C7 axial; C16 on C17 axial; C12 on C22 equatorial	1.99
3	C1-C2-C3-C4 173°; C6-C7-C8-C9 64°; C7-C8-C9-C10 -176°; C8-C9-C10-C11 -59°; C9-C10-C12-C13 -35°; C2 on C3 equatorial; C8 on C7 axial; C16 on C17 axial; C12 on C22 equatorial	2.64
4	C1-C2-C3-C4 167°; C6-C7-C8-C9 58°; C7-C8-C9-C10 179°; C8-C9-C10-C11 71°; C9-C10-C12-C13 -54°	3.24
5	C1-C2-C3-C4 66°; C6-C7-C8-C9 -175°; C7-C8-C9-C10 -58°; C8-C9-C10-C11 -69°; C9-C10-C12-C13 48°	3.79

## CC[C@H]1CCC[C@H](CC[C@@H](C)[C@H]2CNCC[C@H]3CCCO[C@@H]32)C1

conformer	shape	ΔE (kcal/mol)
1	C1-C2-C3-C4 171°; C6-C7-C8-C9 71°; C7-C8-C9-C10 -178°; C8-C9-C10-C11 76°; C9-C10-C12-C13 152°; C2 on C3 equatorial; C8 on C7 axial; C16 on C17 equatorial; C12 on C22 equatorial	0.00
2	C1-C2-C3-C4 173°; C6-C7-C8-C9 96°; C7-C8-C9-C10 -75°; C8-C9-C10-C11 168°; C9-C10-C12-C13 -37°; C2 on C3 equatorial; C8 on C7 axial; C16 on C17 equatorial; C12 on C22 equatorial	0.83
3	C1-C2-C3-C4 -61°; C6-C7-C8-C9 55°; C7-C8-C9-C10 55°; C8-C9-C10-C11 57°; C9-C10-C12-C13 -68°	3.11
4	C1-C2-C3-C4 57°; C6-C7-C8-C9 61°; C7-C8-C9-C10 172°; C8-C9-C10-C11 58°; C9-C10-C12-C13 43°	3.34